Enthalpies of isomers (computed, isolated molecules, 298.15 K)

**C12H12O (±2 kJ/mol)**

isomer: ΔH relative to the lowest isomer listed (kJ/mol)
- C1=C([C@@H]2CO2)[C@H]1Cc1ccccc1: 381
- C(#CC1CC1)COc1ccccc1: 319
- C#CC[C@@H]1C[C@H]1Oc1ccccc1: 316
- C#Cc1cccc(/C=C/COC)c1: 289
- C#CC/C=C/c1cccc(OC)c1: 282
- CC#C[C@@H](O)/C=C/c1ccccc1: 244
- C#C[C@@H]1CO[C@@H](c2ccccc2)C1: 228
- CC(=O)CC#CCc1ccccc1: 184
- C=Cc1cccc(C=C)c1C(C)=O: 135
- Cc1ccc2cc(C3CC3)oc2c1: 113
- O=CC1=CCC[C@@H]1c1ccccc1: 82
- CCc1cccc2cccc(O)c12: 0

**C12H18 (±2 kJ/mol)**

- CCc1ccccc1C(C)(C)C: 26
- CC(C)c1ccccc1C(C)C: 11
- CCc1ccc(C(C)(C)C)cc1: 1
- CC(C)c1ccc(C(C)C)cc1: 1
- CCc1cccc(C(C)(C)C)c1: 1
- CC(C)c1cccc(C(C)C)c1: 0

**C11H12O2S2 (±3 kJ/mol)**

- c1csc(COCOCc2cccs2)c1: 37
- C=C[C@@H](S/C=C/c1cccs1)C(=O)OC: 36
- C=C[C@@H](S/C=C/C(=O)OC)c1cccs1: 35
- C=C[C@@H](S/C=C\CC(=O)O)c1cccs1: 0

**C6H7NO4S (±0.9 kJ/mol)**

- C#CCC(=O)O/N=C\S(C)(=O)=O: 9
- C#CCC(=O)O/N=C/S(C)(=O)=O: 0